Heats of reaction (computed, gas phase, 298.15 K, ±4 kJ/mol):

| reaction | type | reaction enthalpy (kJ/mol) | ΔG (kJ/mol) | log10 K |
| --- | --- | --- | --- | --- |
| Cc1nc(F)c(N)nc1C(C)c1nnon1 + methane (C) = ethane (CC) + Cc1nc(F)c(N)nc1Cc1nnon1 | exchange of groups with methane | 16 | 11 | -1.8 |
| Cc1nc(F)c(N)nc1C(C)c1nnon1 + chlorine (ClCl) = Cc1nc(F)c(N)nc1C(C)(Cl)c1nnon1 + hydrogen chloride (Cl) | chlorination of a saturated carbon | -102 | -97 | 17.0 |
| Cc1nc(F)c(N)nc1C(C)c1nnon1 + methane (C) = CCc1nnon1 + Cc1nc(N)c(F)nc1C | exchange of groups with methane | 7 | -9 | 1.5 |
| Cc1nc(F)c(N)nc1C(C)c1nnon1 + chlorine (ClCl) = CC(c1nnon1)c1nc(N)c(F)nc1CCl + hydrogen chloride (Cl) | chlorination of a saturated carbon | -116 | -113 | 19.8 |